Bond strengths of CC(CCS)Cc1ccccc1 (computed, isolated molecules, 298.15 K, from a machine-learned potential, ±0.5 kcal/mol)

| bond | radicals formed | bond dissociation enthalpy (kcal/mol) |
| --- | --- | --- |
| C-H | CC(CCS)Cc1cc[c]cc1 + hydrogen atom, [H] | 112.9 |
| C-H | CC(CCS)Cc1c[c]ccc1 + hydrogen atom, [H] | 112.4 |
| C-H | CC(CCS)Cc1[c]cccc1 + hydrogen atom, [H] | 112.3 |
| C-C | [CH2]C(C)CCS + phenyl radical, [c]1ccccc1 | 103.2 |
| C-H | [CH2]C(CCS)Cc1ccccc1 + hydrogen atom, [H] | 101.5 |
| C-H | CC([CH]CS)Cc1ccccc1 + hydrogen atom, [H] | 98.0 |
| C-H | C[C](CCS)Cc1ccccc1 + hydrogen atom, [H] | 96.7 |
| C-H | CC(C[CH]S)Cc1ccccc1 + hydrogen atom, [H] | 92.8 |
| C-C | methyl radical, [CH3] + SCC[CH]Cc1ccccc1 | 88.1 |
| C-C | C[CH]Cc1ccccc1 + [CH2]CS | 87.4 |
| C-H | CC([CH]c1ccccc1)CCS + hydrogen atom, [H] | 87.3 |
| S-H | CC(CC[S])Cc1ccccc1 + hydrogen atom, [H] | 86.8 |
| C-C | [CH2]C(C)Cc1ccccc1 + [CH2]S | 83.2 |
| C-C | C[CH]CCS + benzyl radical, [CH2]c1ccccc1 | 76.1 |
| C-S | [CH2]CC(C)Cc1ccccc1 + sulfanyl radical, [SH] | 74.4 |